Computed conformers of O[C@H](CBr)[C@H](O)OC(F)(F)F (gas phase, atoms numbered as in the SMILES, hydrogens last, ±0.4 kJ/mol)

conformer	shape	energy above the lowest (kJ/mol)
1	H12-O1-C2-C3 -169°; O1-C2-C3-Br4 175°; O1-C2-C5-O6 53°; C2-C5-O6-H17 -42°; C2-C5-O7-C8 -152°; hydrogen bond O6-H···O1 2.23 Å	0.0
2	H12-O1-C2-C3 -54°; O1-C2-C3-Br4 64°; O1-C2-C5-O6 -171°; C2-C5-O6-H17 174°; C2-C5-O7-C8 -149°	3.8
3	H12-O1-C2-C3 -58°; O1-C2-C3-Br4 62°; O1-C2-C5-O6 -52°; C2-C5-O6-H17 35°; C2-C5-O7-C8 -143°; hydrogen bond O6-H···O1 2.11 Å	8.1
4	H12-O1-C2-C3 49°; O1-C2-C3-Br4 -60°; O1-C2-C5-O6 -64°; C2-C5-O6-H17 166°; C2-C5-O7-C8 -155°	8.4
5	H12-O1-C2-C3 58°; O1-C2-C3-Br4 63°; O1-C2-C5-O6 -175°; C2-C5-O6-H17 170°; C2-C5-O7-C8 -151°	9.1